Vibrations of C[C@H]1[C@H](CO)C[C@](C)(F)C[C@@H]1Br, C9H16BrFO (computed, isolated molecules, harmonic)

Vibrational wavenumbers, cm⁻¹: 59, 88, 108, 128, 171, 197, 214, 222, 235, 241, 295, 315, 340, 356, 386, 425, 431, 477, 502, 577, 616, 718, 802, 841, 868, 924, 930, 967, 970, 983, 1006, 1050, 1084, 1093, 1110, 1134, 1137, 1172, 1187, 1194, 1203, 1247, 1269, 1295, 1303, 1313, 1329, 1356, 1367, 1376, 1398, 1403, 1416, 1420, 1451, 1489, 1494, 1496, 1499, 1512, 1517, 1539, 3004, 3016, 3032, 3043, 3048, 3054, 3056, 3057, 3082, 3099, 3114, 3117, 3130, 3133, 3141, 3863
Zero-point energy: 151.9 kcal/mol
Entropy at 298.15 K (vibrations below 60 cm^-1 counted as 60): 475.8 J/(mol K)
Rotational constants (GHz): 0.779, 0.488, 0.343